Calculated isomers (isolated molecules, 298.15 K)

**C5H9ClOS (±0.8 kJ/mol)**

isomer,ΔH relative to the lowest isomer listed (kJ/mol)
C=C[C@@H](CCl)[S@@](C)=O,0
C=C[C@@H](CCl)[S@](C)=O,1

**C13H18O2 (±3 kJ/mol)**

isomer,ΔH relative to the lowest isomer listed (kJ/mol)
CC(=O)OC(C)(C)CCc1ccccc1,0
CC(=O)OCC(C)(C)Cc1ccccc1,5
CC(=O)O[C@@H](C)CCCc1ccccc1,6
CC(=O)OCC[C@@H](C)Cc1ccccc1,18
COC(=O)C(C)(C)CCc1ccccc1,22
COC(=O)CC[C@@H](C)Cc1ccccc1,29
COC(=O)[C@@H](C)CCCc1ccccc1,31
COc1ccc(C(=O)CC(C)(C)C)cc1,81

**C11H12N2S (±3 kJ/mol)**

isomer,ΔH relative to the lowest isomer listed (kJ/mol)
c1nc2ncc3c(c2s1)CCCCC3,0
CSc1nc(Cc2ccccc2)c[nH]1,37
NCc1nc(Cc2ccccc2)cs1,46
c1cc2c(s1)[C@@H](Cc1cn[nH]c1)CC2,109
c1csc(-c2cc(C3CCC3)[nH]n2)c1,166
c1csc(-c2cc(C3CCC3)n[nH]2)c1,169

**C11H8F3N (±1 kJ/mol)**

isomer,ΔH relative to the lowest isomer listed (kJ/mol)
N#CC/C=C/c1ccc(C(F)(F)F)cc1,0
N#CC/C=C\c1ccc(C(F)(F)F)cc1,9